Computed geometry (gas phase, Å, at the energy minimum)

37
C12H17N5O3
H 1.516 1.762 -1.705
C 0.602 1.164 -1.735
N -1.028 0.594 0.031
H 1.061 3.344 1.556
H -1.752 1.268 1.742
H -0.515 0.241 1.943
H 0.962 3.385 -0.214
C -1.831 -2.615 3.038
C 0.896 -0.110 -2.559
C -0.522 -2.844 2.719
C 0.830 -1.277 -1.573
C -0.504 2.037 -2.262
C 0.404 0.698 -0.260
N -1.167 -4.226 4.310
H -0.928 2.743 -1.560
N -1.369 0.389 1.414
H 1.885 -0.045 -3.005
O -2.724 -1.758 2.564
O -0.075 -3.844 3.506
C 0.603 2.884 0.686
C 0.284 -2.213 1.757
H 0.176 -0.246 -3.361
H -0.481 2.989 0.743
C -0.969 2.047 -3.511
C 1.189 -0.658 -0.221
H -1.436 -0.161 -0.504
H 3.146 -1.208 -0.169
H -2.276 -1.039 2.052
H -0.602 1.381 -4.279
H 1.508 -2.094 -1.817
N -2.163 -3.503 4.024
H -1.740 2.746 -3.800
H 2.839 0.207 0.595
O 0.995 1.521 0.708
H -0.176 -1.697 -1.523
N 2.614 -0.349 -0.220
C 0.749 -1.511 0.887
SMILES: C=C[C@@H]1CC[C@](N)(C#Cc2onnc2O)[C@@]1(NN)OC

15
C3H7F2NOSi
Si -1.497 -0.995 -1.011
C 0.735 0.526 0.097
F 0.477 2.255 1.653
H -1.551 -2.226 -1.823
C -0.014 1.042 1.301
H -2.479 -1.101 0.079
H 0.690 1.265 -0.704
N 2.158 0.362 0.534
H 0.048 0.384 2.166
O 2.950 0.697 -0.309
F -1.324 1.215 0.981
C 0.269 -0.851 -0.361
H 0.420 -1.577 0.442
H 0.925 -1.160 -1.179
H -1.808 0.166 -1.866
SMILES: O=N[C@@H](C[SiH3])C(F)F